# Computed geometry (gas phase, Å, at the energy minimum)

42
C17H20N4O
N -0.134 1.200 -1.599
C -2.411 -0.955 2.243
N 0.489 -1.635 0.094
H 3.390 2.271 -0.661
H 0.011 -1.777 -0.777
C 2.161 0.572 -1.208
C -3.744 -0.936 -0.196
H 2.121 -2.329 -1.951
H 4.095 1.259 -1.922
C -1.414 2.263 -0.022
H -1.867 -0.946 3.176
C -4.462 -0.814 0.988
O 0.374 -0.933 2.229
H -1.828 -1.133 -1.101
C 0.717 1.783 0.527
H -4.255 -0.906 -1.148
H 2.229 -2.040 1.096
H -5.537 -0.703 0.960
H 4.234 -1.033 -1.818
C -2.362 -1.082 -0.162
N -1.298 1.749 -1.243
C 1.925 -1.670 0.119
C 3.162 1.678 -1.549
H 3.143 0.132 0.666
C -3.792 -0.823 2.209
C -2.753 2.786 0.376
H -2.651 3.761 0.846
C 3.779 -1.372 -0.890
N -0.427 2.323 0.894
H 4.561 -1.694 -0.206
C 2.650 -2.423 -1.002
H 1.528 1.802 1.245
C -0.201 -1.212 1.186
H 2.892 -3.468 -0.830
C -1.688 -1.097 1.059
H -4.347 -0.722 3.132
H -3.404 2.848 -0.490
C 2.774 -0.406 -0.209
H 2.755 2.345 -2.308
H 1.908 0.037 -2.127
C 0.873 1.191 -0.735
H -3.196 2.107 1.107
SMILES: Cc1ncc([C@@H](C)[C@@H]2CC[C@@H]2NC(=O)c2ccccc2)nn1

42
C17H20N4O
C -0.138 -0.602 -4.685
C 0.520 0.969 -1.334
C 1.270 1.324 1.717
C 1.811 -0.154 3.678
C 0.471 0.060 -3.629
H -1.910 -1.606 -5.370
N -0.248 1.539 -0.374
H 2.963 2.734 2.234
C -2.119 -0.908 -3.351
H -1.244 1.429 -0.441
C 1.278 3.282 0.822
H 1.423 -0.865 4.407
H 0.872 4.290 0.859
N -2.056 -1.280 1.067
C -2.265 -3.286 -0.260
N -0.181 -2.722 0.846
H -3.289 -2.930 -0.328
H -0.015 0.943 3.379
H 2.279 0.668 4.219
C -0.070 -0.684 2.061
H 2.593 -0.646 3.099
H -2.056 -0.137 -1.363
H -3.121 -1.296 -3.234
H 1.483 0.431 -3.706
H 1.402 3.088 3.007
C -1.514 -0.234 -2.295
H -0.590 2.381 1.451
C -1.459 -2.375 0.605
H 1.966 0.791 1.066
C 0.707 0.386 2.777
H -2.250 -4.295 0.147
H 1.965 3.178 -0.014
C -1.436 -1.087 -4.549
O 1.743 1.026 -1.324
C 1.884 2.685 2.115
H -1.825 -3.324 -1.256
H 1.542 -2.111 1.776
C -0.215 0.259 -2.431
H 0.397 -0.743 -5.613
N -1.349 -0.425 1.811
C 0.274 2.113 0.841
C 0.508 -1.865 1.572
SMILES: Cc1ncc([C@@H](C)[C@@H]2CC[C@H]2NC(=O)c2ccccc2)nn1